Bonds broken and formed (computed, isolated molecules, 298.15 K, bond dissociation enthalpies in kJ/mol, ±2 kJ/mol)

NC(=O)CC=CCC=O + hydrogen, [H][H] → C=CCC(N)=O + acetaldehyde, CC=O; broken C-C in NC(=O)CC=CCC=O 403.2, H-H in hydrogen, [H][H] 435.4; formed C-H in C=CCC(N)=O 463.7, C-H in acetaldehyde, CC=O 398.6; ΔH 838.6 - 862.3 = -23.7 kJ/mol